## Isomers, calculated (gas phase, 298.15 K, ±1.1 kJ/mol)

### C4H7N5

{"isomer": "Cc1nnc(N)nc1N", "enthalpy_above_the_lowest_of_these_kj_per_mol": 0}
{"isomer": "C=Cc1nnc(NN)[nH]1", "enthalpy_above_the_lowest_of_these_kj_per_mol": 170}
{"isomer": "NCNc1ccnnn1", "enthalpy_above_the_lowest_of_these_kj_per_mol": 170}

### C5H12N2O

{"isomer": "CC(C)(CN)C(N)=O", "enthalpy_above_the_lowest_of_these_kj_per_mol": 0}
{"isomer": "CN(C)CC(=O)CN", "enthalpy_above_the_lowest_of_these_kj_per_mol": 145}
{"isomer": "C/N=C(/CN)COC", "enthalpy_above_the_lowest_of_these_kj_per_mol": 207}

### C12H22N4O3

{"isomer": "COC(=O)[C@@]1(NC(=O)N2CCC2)CC[C@@H](NN)CC1", "enthalpy_above_the_lowest_of_these_kj_per_mol": 0}
{"isomer": "COC(=O)[C@@]1(NC(=O)N2CCC2)CC[C@H](NN)CC1", "enthalpy_above_the_lowest_of_these_kj_per_mol": 3}

### C7H8F2O3

{"isomer": "CC(=O)[C@H]1COC(=O)[C@@H]1C(F)F", "enthalpy_above_the_lowest_of_these_kj_per_mol": 0}
{"isomer": "CC(=O)[C@H]1COC(=O)[C@H]1C(F)F", "enthalpy_above_the_lowest_of_these_kj_per_mol": 12}

### C12H9N3O

{"isomer": "C#Cc1c(/C=C/c2cccnn2)noc1C", "enthalpy_above_the_lowest_of_these_kj_per_mol": 0}
{"isomer": "C#Cc1c(/C=C\\c2cccnn2)noc1C", "enthalpy_above_the_lowest_of_these_kj_per_mol": 14}

### C13H27OPSi

{"isomer": "CP(C)[C@H]1CC[C@H]2CC[C@@H]([Si](C)(C)C)[C@H]2O1", "enthalpy_above_the_lowest_of_these_kj_per_mol": 0}
{"isomer": "CP(C)[C@H]1CC[C@H]2CC[C@H]([Si](C)(C)C)[C@H]2O1", "enthalpy_above_the_lowest_of_these_kj_per_mol": 3}
{"isomer": "CP(C)[C@H]1CC[C@@H]2CC[C@H]([Si](C)(C)C)[C@H]2O1", "enthalpy_above_the_lowest_of_these_kj_per_mol": 9}
{"isomer": "CP(C)[C@H]1CC[C@H]2CC[C@@H]([Si](C)(C)C)[C@@H]2O1", "enthalpy_above_the_lowest_of_these_kj_per_mol": 17}

### C11H12FNO2S

{"isomer": "C=Cc1c([C@](F)(C#N)[C@H](O)OC)csc1C", "enthalpy_above_the_lowest_of_these_kj_per_mol": 0}
{"isomer": "C=Cc1c([C@](F)(C#N)[C@@H](O)OC)csc1C", "enthalpy_above_the_lowest_of_these_kj_per_mol": 3}

### C12H13NO2

{"isomer": "O=[N+]([O-])c1ccc([C@@H]2[C@H]3CCC[C@H]32)cc1", "enthalpy_above_the_lowest_of_these_kj_per_mol": 0}
{"isomer": "O=[N+]([O-])c1ccc([C@H]2[C@H]3CCC[C@H]32)cc1", "enthalpy_above_the_lowest_of_these_kj_per_mol": 9}